Calculated enthalpies of homolysis (gas phase, 298.15 K, ±0.6 kcal/mol):

**NCNC(=O)c1cccc([N+](=O)[O-])c1**

bond: radicals formed | enthalpy of homolysis (kcal/mol)
C-N: NCNC(=O)c1c[c]ccc1 + O=[N+][O-] | 73.2
C-N: [NH2] + [CH2]NC(=O)c1cccc([N+](=O)[O-])c1 | 82.7
C-N: [CH2]N + [NH]C(=O)c1cccc([N+](=O)[O-])c1 | 91.9
C-H: N[CH]NC(=O)c1cccc([N+](=O)[O-])c1 + [H] | 92.8
C-N: [NH]CN + O=[C]c1cccc([N+](=O)[O-])c1 | 98.0
C-C: NCN[C]=O + O=[N+]([O-])c1c[c]ccc1 | 101.4
N-H: [NH]CNC(=O)c1cccc([N+](=O)[O-])c1 + [H] | 102.0
N-H: NC[N]C(=O)c1cccc([N+](=O)[O-])c1 + [H] | 107.0
C-H: NCNC(=O)c1[c]ccc([N+](=O)[O-])c1 + [H] | 112.3
C-H: NCNC(=O)c1[c]c([N+](=O)[O-])ccc1 + [H] | 113.4
C-H: NCNC(=O)c1c[c]cc([N+](=O)[O-])c1 + [H] | 113.6
C-H: NCNC(=O)c1cc[c]c([N+](=O)[O-])c1 + [H] | 115.8

**O=C(C1CCC(O)(C(=O)O)C1)C1CNCS1**

C-C: O=[C]C1CCC(O)(C(=O)O)C1 + [CH]1CNCS1 | 78.3
C-H: O=C([C]1CNCS1)C1CCC(O)(C(=O)O)C1 + [H] | 78.5
C-C: O=[C]C1CNCS1 + O=C(O)C1(O)C[CH]CC1 | 83.8
C-H: O=C([C]1CCC(O)(C(=O)O)C1)C1CNCS1 + [H] | 87.4
C-O: O=C(O)[C]1CCC(C(=O)C2CNCS2)C1 + [OH] | 88.3
C-C: O=C(C1CC[C](O)C1)C1CNCS1 + O=[C]O | 91.2
C-H: O=C(C1CCC(O)(C(=O)O)C1)C1CN[CH]S1 + [H] | 92.9
C-H: O=C(C1CCC(O)(C(=O)O)C1)C1[CH]NCS1 + [H] | 93.2
N-H: O=C(C1CCC(O)(C(=O)O)C1)C1C[N]CS1 + [H] | 96.8
C-H: O=C(C1[CH]CC(O)(C(=O)O)C1)C1CNCS1 + [H] | 97.4
C-H: O=C(C1[CH]C(O)(C(=O)O)CC1)C1CNCS1 + [H] | 98.8
C-H: O=C(C1C[CH]C(O)(C(=O)O)C1)C1CNCS1 + [H] | 98.8
C-O: O=[C]C1(O)CCC(C(=O)C2CNCS2)C1 + [OH] | 109.8
O-H: [O]C(=O)C1(O)CCC(C(=O)C2CNCS2)C1 + [H] | 110.0
O-H: [O]C1(C(=O)O)CCC(C(=O)C2CNCS2)C1 + [H] | 110.1